Calculated conformers (isolated molecules, atoms numbered as in the SMILES, hydrogens last, from a machine-learned potential, ±0.004 eV)

C#C/C=C/CBr

| conformer | shape | relative energy (eV) |
| --- | --- | --- |
| 1 | C3-C4-C5-Br6 -115° | 0.000 |
| 2 | C3-C4-C5-Br6 0° | 0.046 |

CC(=O)/C=C\CBr

| conformer | shape | relative energy (eV) |
| --- | --- | --- |
| 1 | C1-C2-C4-C5 162°; C4-C5-C6-Br7 -124° | 0.000 |
| 2 | C1-C2-C4-C5 -12°; C4-C5-C6-Br7 101° | 0.089 |

CC(=O)C/C=C\CBr

| conformer | shape | relative energy (eV) |
| --- | --- | --- |
| 1 | C1-C2-C4-C5 89°; C2-C4-C5-C6 -116°; C5-C6-C7-Br8 105° | 0.000 |
| 2 | C1-C2-C4-C5 79°; C2-C4-C5-C6 84°; C5-C6-C7-Br8 103° | 0.009 |
| 3 | C1-C2-C4-C5 -154°; C2-C4-C5-C6 136°; C5-C6-C7-Br8 -88° | 0.025 |
| 4 | C1-C2-C4-C5 -179°; C2-C4-C5-C6 135°; C5-C6-C7-Br8 96° | 0.030 |

CC(=O)N/C=C/CBr

| conformer | shape | relative energy (eV) |
| --- | --- | --- |
| 1 | C1-C2-N4-C5 -178°; C2-N4-C5-C6 -177°; C5-C6-C7-Br8 112° | 0.000 |
| 2 | C1-C2-N4-C5 -1°; C2-N4-C5-C6 -177°; C5-C6-C7-Br8 110° | 0.067 |
| 3 | C1-C2-N4-C5 -177°; C2-N4-C5-C6 -3°; C5-C6-C7-Br8 109° | 0.084 |
| 4 | C1-C2-N4-C5 -178°; C2-N4-C5-C6 179°; C5-C6-C7-Br8 -2° | 0.106 |
| 5 | C1-C2-N4-C5 -176°; C2-N4-C5-C6 -2°; C5-C6-C7-Br8 0° | 0.122 |